**Enthalpies of homolysis, calculated (gas phase, 298.15 K, some bonds left out, from a machine-learned potential, ±0.4 kcal/mol)**

NC1C=COC1:

| bond | radicals formed | enthalpy of homolysis (kcal/mol) |
| --- | --- | --- |
| C-N | amino radical ([NH2]) + [CH]1C=COC1 | 69.9 |
| N-H | [NH]C1C=COC1 + hydrogen atom ([H]) | 100.7 |
| C-H | N[C]1C=COC1 + hydrogen atom ([H]) | 80.7 |
| C-H | NC1[C]=COC1 + hydrogen atom ([H]) | 118.4 |
| C-H | NC1C=[C]OC1 + hydrogen atom ([H]) | 115.2 |
| C-H | NC1[CH]OC=C1 + hydrogen atom ([H]) | 94.6 |

NCC1C=COC1:

| bond | radicals formed | enthalpy of homolysis (kcal/mol) |
| --- | --- | --- |
| C-N | amino radical ([NH2]) + [CH2]C1C=COC1 | 86.5 |
| C-C | [CH2]N + [CH]1C=COC1 | 65.4 |
| N-H | [NH]CC1C=COC1 + hydrogen atom ([H]) | 100.2 |
| C-H | N[CH]C1C=COC1 + hydrogen atom ([H]) | 91.4 |
| C-H | NC[C]1C=COC1 + hydrogen atom ([H]) | 82.1 |
| C-H | NCC1[C]=COC1 + hydrogen atom ([H]) | 118.3 |
| C-H | NCC1C=[C]OC1 + hydrogen atom ([H]) | 115.6 |
| C-H | NCC1[CH]OC=C1 + hydrogen atom ([H]) | 93.7 |

O=C(O)C1C=COC1:

| bond | radicals formed | enthalpy of homolysis (kcal/mol) |
| --- | --- | --- |
| C-O | O=[C]C1C=COC1 + hydroxyl radical ([OH]) | 109.4 |
| C-C | O=[C]O + [CH]1C=COC1 | 74.4 |
| C-H | O=C(O)[C]1C=COC1 + hydrogen atom ([H]) | 75.4 |
| C-H | O=C(O)C1[C]=COC1 + hydrogen atom ([H]) | 119.9 |
| C-H | O=C(O)C1C=[C]OC1 + hydrogen atom ([H]) | 116.4 |
| C-H | O=C(O)C1[CH]OC=C1 + hydrogen atom ([H]) | 95.4 |

O=C(O)CC1C=COC1:

| bond | radicals formed | enthalpy of homolysis (kcal/mol) |
| --- | --- | --- |
| C-O | O=[C]CC1C=COC1 + hydroxyl radical ([OH]) | 109.4 |
| C-C | O=[C]O + [CH2]C1C=COC1 | 93.9 |
| C-C | [CH2]C(=O)O + [CH]1C=COC1 | 69.2 |
| O-H | [O]C(=O)CC1C=COC1 + hydrogen atom ([H]) | 110.2 |
| C-H | O=C(O)[CH]C1C=COC1 + hydrogen atom ([H]) | 95.3 |
| C-H | O=C(O)C[C]1C=COC1 + hydrogen atom ([H]) | 82.7 |
| C-H | O=C(O)CC1[C]=COC1 + hydrogen atom ([H]) | 118.6 |
| C-H | O=C(O)CC1C=[C]OC1 + hydrogen atom ([H]) | 116.1 |
| C-H | O=C(O)CC1[CH]OC=C1 + hydrogen atom ([H]) | 94.3 |

O=CC1C=COC1:

| bond | radicals formed | enthalpy of homolysis (kcal/mol) |
| --- | --- | --- |
| C-C | formyl radical ([CH]=O) + [CH]1C=COC1 | 65.4 |
| C-H | O=[C]C1C=COC1 + hydrogen atom ([H]) | 89.5 |
| C-H | O=C[C]1C=COC1 + hydrogen atom ([H]) | 72.6 |
| C-H | O=CC1[C]=COC1 + hydrogen atom ([H]) | 119.3 |
| C-H | O=CC1C=[C]OC1 + hydrogen atom ([H]) | 116.3 |
| C-H | O=CC1[CH]OC=C1 + hydrogen atom ([H]) | 95.2 |

O=[N+]([O-])C1C=COC1:

| bond | radicals formed | enthalpy of homolysis (kcal/mol) |
| --- | --- | --- |
| C-H | O=[N+]([O-])[C]1C=COC1 + hydrogen atom ([H]) | 80.5 |
| C-H | O=[N+]([O-])C1[C]=COC1 + hydrogen atom ([H]) | 120.8 |
| C-H | O=[N+]([O-])C1C=[C]OC1 + hydrogen atom ([H]) | 116.9 |
| C-H | O=[N+]([O-])C1[CH]OC=C1 + hydrogen atom ([H]) | 94.6 |
| C-N | O=[N+][O-] + [CH]1C=COC1 | 44.6 |

OB(O)C1C=COC1:

| bond | radicals formed | enthalpy of homolysis (kcal/mol) |
| --- | --- | --- |
| B-O | hydroxyl radical ([OH]) + O[B]C1C=COC1 | 149.6 |
| C-B | O[B]O + [CH]1C=COC1 | 84.5 |
| C-H | OB(O)[C]1C=COC1 + hydrogen atom ([H]) | 74.4 |
| C-H | OB(O)C1[C]=COC1 + hydrogen atom ([H]) | 117.8 |
| C-H | OB(O)C1C=[C]OC1 + hydrogen atom ([H]) | 116.0 |
| C-H | OB(O)C1[CH]OC=C1 + hydrogen atom ([H]) | 91.8 |

OCC1C=COC1:

| bond | radicals formed | enthalpy of homolysis (kcal/mol) |
| --- | --- | --- |
| C-O | hydroxyl radical ([OH]) + [CH2]C1C=COC1 | 95.8 |
| C-C | [CH2]O + [CH]1C=COC1 | 70.4 |
| O-H | [O]CC1C=COC1 + hydrogen atom ([H]) | 107.2 |
| C-H | O[CH]C1C=COC1 + hydrogen atom ([H]) | 94.8 |
| C-H | OC[C]1C=COC1 + hydrogen atom ([H]) | 82.9 |
| C-H | OCC1[C]=COC1 + hydrogen atom ([H]) | 118.6 |
| C-H | OCC1C=[C]OC1 + hydrogen atom ([H]) | 115.8 |
| C-H | OCC1[CH]OC=C1 + hydrogen atom ([H]) | 94.8 |